Distorted molecules: calculated forces (eV/Å, ±0.009) and positions (Å); atoms in the order of the SMILES, hydrogens last

COCC(OC)(OC)c1ccccc1

Energy above the relaxed shape: 2.87 eV

Forces:
C1 0.00 0.03 0.04
O2 -0.01 0.02 0.00
C3 0.07 -0.03 0.02
C4 0.18 -0.47 -0.40
O5 0.23 0.07 0.02
C6 0.02 -0.05 0.02
O7 -0.02 0.05 0.11
C8 0.01 0.02 0.03
C9 -4.85 4.16 2.64
C10 -1.15 1.05 0.67
C11 0.01 0.15 0.09
C12 1.26 0.99 0.51
C13 6.14 3.99 2.11
C14 -1.66 -12.95 -7.65
H15 0.01 -0.01 -0.01
H16 0.00 -0.01 -0.02
H17 -0.01 -0.01 -0.01
H18 0.00 0.02 -0.02
H19 0.02 0.02 -0.02
H20 0.01 0.01 0.00
H21 0.00 0.00 -0.01
H22 0.00 0.00 0.00
H23 0.01 -0.02 0.00
H24 0.01 -0.01 0.00
H25 0.01 0.00 0.00
H26 0.03 0.18 0.10
H27 0.00 -0.03 -0.02
H28 0.01 0.18 0.11
H29 -0.50 -0.27 -0.13
H30 0.16 2.90 1.79

Positions:
C1 -1.05 -1.88 2.75
O2 -0.94 -0.84 1.80
C3 -0.79 -1.35 0.50
C4 -0.55 -0.18 -0.46
O5 -1.54 0.81 -0.36
C6 -2.87 0.34 -0.44
O7 -0.56 -0.81 -1.72
C8 -0.44 0.09 -2.82
C9 0.78 0.49 -0.17
C10 0.86 1.68 0.54
C11 2.10 2.24 0.83
C12 3.27 1.62 0.40
C13 3.19 0.42 -0.31
C14 1.97 0.14 -0.42
H15 -0.16 -2.50 2.76
H16 -1.18 -1.41 3.72
H17 -1.92 -2.51 2.54
H18 0.07 -2.02 0.44
H19 -1.68 -1.90 0.19
H20 -3.49 1.21 -0.59
H21 -3.00 -0.35 -1.28
H22 -3.16 -0.16 0.49
H23 0.46 0.70 -2.73
H24 -0.37 -0.53 -3.71
H25 -1.31 0.74 -2.89
H26 -0.05 2.15 0.88
H27 2.15 3.17 1.38
H28 4.23 2.06 0.62
H29 4.09 -0.07 -0.64
H30 1.89 -1.07 -1.15

Bond to hydrogen, length, relaxed length, force on H away from its neighbour:
C1–H15 1.08 1.08 0.01
C1–H16 1.09 1.09 -0.02
C1–H17 1.09 1.09 0.02
C3–H18 1.09 1.09 -0.01
C3–H19 1.09 1.09 -0.02
C6–H20 1.08 1.08 0.00
C6–H21 1.09 1.09 0.01
C6–H22 1.09 1.09 0.00
C8–H23 1.09 1.09 0.00
C8–H24 1.09 1.09 0.01
C8–H25 1.09 1.09 -0.01
C10–H26 1.08 1.08 0.08
C11–H27 1.08 1.08 -0.04
C12–H28 1.08 1.08 0.10
C13–H29 1.08 1.08 -0.26
C14–H30 1.42 1.09 -3.41

OB(O)[C@H]1CCC=C1C1CCC1

Energy above the relaxed shape: 0.47 eV

Forces:
O1 0.08 0.27 -0.19
B2 -1.46 -1.58 1.35
O3 -0.12 0.22 -2.97
C4 1.04 0.70 -0.10
C5 1.40 0.26 0.19
C6 -0.81 -1.14 1.25
C7 0.08 -0.31 -0.70
C8 -1.29 0.45 -0.32
C9 -0.80 -0.77 -2.91
C10 2.54 0.06 0.10
C11 0.47 0.32 1.83
C12 0.23 0.04 1.07
H13 0.23 0.09 0.23
H14 0.95 0.54 1.78
H15 -0.28 0.07 0.38
H16 -0.95 0.10 -0.62
H17 -0.26 -0.43 -0.02
H18 0.12 0.81 -0.12
H19 0.60 0.20 -0.41
H20 0.10 0.20 0.46
H21 0.71 -0.13 2.05
H22 -0.18 -0.01 0.67
H23 -1.47 -0.37 -0.63
H24 0.01 -0.42 -0.72
H25 -0.64 0.54 -0.97
H26 -0.41 0.14 -0.37
H27 0.11 0.16 -0.32

Positions:
O1 -2.39 -0.58 -2.01
B2 -1.85 -0.19 -0.82
O3 -2.49 -0.66 0.36
C4 -0.59 0.72 -0.74
C5 -1.04 2.21 -0.57
C6 -1.03 2.45 0.93
C7 -0.05 1.43 1.45
C8 0.26 0.50 0.53
C9 1.16 -0.64 0.70
C10 2.32 -0.75 -0.31
C11 2.19 -2.30 -0.27
C12 0.73 -2.07 0.18
H13 -3.21 -1.08 -1.94
H14 -1.98 -0.37 1.07
H15 0.01 0.60 -1.67
H16 -1.98 2.45 -0.99
H17 -0.28 2.89 -1.01
H18 -0.75 3.43 1.26
H19 -2.03 2.25 1.39
H20 0.35 1.40 2.44
H21 1.54 -0.70 1.66
H22 2.13 -0.37 -1.33
H23 3.34 -0.35 0.05
H24 2.40 -2.85 -1.15
H25 2.80 -2.73 0.58
H26 0.09 -2.01 -0.67
H27 0.30 -2.75 0.93

Bond to hydrogen, length, relaxed length, force on H away from its neighbour:
O1–H13 0.96 0.96 -0.23
O3–H14 0.92 0.96 2.07
C4–H15 1.11 1.09 -0.48
C5–H16 1.06 1.08 1.11
C5–H17 1.11 1.10 -0.43
C6–H18 1.07 1.09 0.74
C6–H19 1.12 1.10 -0.74
C7–H20 1.07 1.08 0.46
C9–H21 1.03 1.09 2.17
C10–H22 1.10 1.09 -0.59
C10–H23 1.15 1.08 -1.63
C11–H24 1.06 1.08 0.82
C11–H25 1.13 1.09 -1.28
C12–H26 1.07 1.10 0.55
C12–H27 1.10 1.09 -0.36

COCCO/C=C/OC(F)(F)F

Energy above the relaxed shape: 0.33 eV

Forces:
C1 -0.98 0.13 -0.83
O2 3.29 -2.39 4.95
C3 -1.42 2.03 -3.12
C4 -0.21 0.12 -0.30
O5 0.03 -0.04 0.07
C6 -0.02 0.06 -0.06
C7 -0.01 0.01 0.01
O8 0.02 0.00 0.04
C9 -0.03 -0.03 0.00
F10 0.01 0.00 -0.01
F11 0.00 0.00 -0.01
F12 0.00 0.02 0.00
H13 -0.01 0.00 0.03
H14 0.02 -0.04 0.00
H15 -0.40 -0.22 -0.06
H16 -0.18 0.26 -0.30
H17 -0.11 0.15 -0.43
H18 0.01 -0.01 0.01
H19 -0.02 -0.01 0.01
H20 0.01 -0.02 0.00
H21 0.00 0.00 0.00

Positions:
C1 2.63 0.27 -0.62
O2 1.34 -0.26 -1.03
C3 0.78 0.32 -2.04
C4 -0.61 -0.24 -2.20
O5 -1.49 0.20 -1.17
C6 -1.35 -0.44 0.01
C7 -1.90 0.05 1.12
O8 -1.85 -0.73 2.28
C9 -1.11 -0.21 3.27
F10 0.18 -0.11 2.95
F11 -1.22 -1.00 4.32
F12 -1.52 1.01 3.63
H13 3.34 0.15 -1.45
H14 2.53 1.33 -0.39
H15 3.02 -0.25 0.25
H16 0.72 1.41 -1.88
H17 1.35 0.14 -2.96
H18 -0.57 -1.33 -2.22
H19 -1.05 0.12 -3.13
H20 -0.81 -1.38 0.02
H21 -2.44 0.98 1.18

Bond to hydrogen, length, relaxed length, force on H away from its neighbour:
C1–H13 1.10 1.10 -0.03
C1–H14 1.09 1.09 -0.04
C1–H15 1.09 1.09 -0.09
C3–H16 1.10 1.10 0.22
C3–H17 1.10 1.10 0.28
C4–H18 1.09 1.09 0.01
C4–H19 1.09 1.09 0.00
C6–H20 1.08 1.08 0.02
C7–H21 1.08 1.08 0.00